Geometry (calculated, isolated molecules, Å, at the energy minimum)

O=S(=O)(Nc1nc2ccncc2[nH]1)[C@H]1C[C@H](CO)C[C@H](F)N1, C12H16FN5O3S

Rotational constants (GHz): 0.474, 0.197, 0.162

38
O=S(=O)(Nc1nc2ccncc2[nH]1)[C@H]1C[C@H](CO)C[C@H](F)N1
O 3.7221 -1.7799 -0.3477
S 2.4660 -1.4733 0.2478
O 2.1614 -1.8455 1.5942
N 2.3232 0.1613 0.1703
C 1.3973 0.9263 0.8685
N 0.9433 2.0596 0.3994
C 0.0884 2.5023 1.3949
C -0.7207 3.6307 1.4692
C -1.5134 3.7488 2.6021
N -1.5508 2.8649 3.6175
C -0.7707 1.7874 3.5515
C 0.0547 1.5877 2.4563
N 0.9311 0.5813 2.0944
C 1.2161 -2.1863 -0.8296
C -0.2143 -1.8315 -0.4286
C -0.7295 -0.6382 -1.2238
C -2.1081 -0.2280 -0.7507
O -2.0084 0.0988 0.6274
C -0.7301 -0.9738 -2.7135
C 0.4496 -1.8571 -3.0972
F -0.0016 -3.1962 -3.1581
N 1.5251 -1.7419 -2.1775
H 2.5992 0.5651 -0.7140
H -0.7397 4.3743 0.6865
H -2.1662 4.6044 2.7127
H -0.8175 1.0886 4.3769
H 1.1590 -0.2764 2.5689
H 1.3947 -3.2567 -0.6826
H -0.2689 -1.6440 0.6420
H -0.8459 -2.6975 -0.6369
H -0.0731 0.2165 -1.0594
H -2.8152 -1.0517 -0.9020
H -2.4524 0.6306 -1.3336
H -2.7629 0.6311 0.8835
H -0.6896 -0.0564 -3.3005
H -1.6405 -1.5049 -2.9953
H 0.8226 -1.6351 -4.0935
H 2.3660 -2.1850 -2.5194

O=S(=O)(Nc1nc2ccncc2[nH]1)[C@H]1C[C@@H](CO)C[C@H](F)N1, C12H16FN5O3S

Rotational constants (GHz): 0.392, 0.187, 0.151

38
O=S(=O)(Nc1nc2ccncc2[nH]1)[C@H]1C[C@@H](CO)C[C@H](F)N1
O -2.2941 2.2415 0.2954
S -2.7091 0.9004 0.0322
O -4.0781 0.5631 -0.1631
N -2.2025 -0.0093 1.3085
C -0.9743 0.1617 1.9382
N -0.2787 -0.8422 2.4046
C 0.8342 -0.2345 2.9645
C 1.9436 -0.7717 3.6093
C 2.9087 0.1304 4.0324
N 2.8478 1.4658 3.8674
C 1.7863 1.9834 3.2543
C 0.7705 1.1564 2.7978
N -0.4270 1.3868 2.1439
C -1.8163 0.3067 -1.4016
C -0.3115 0.3767 -1.2089
C 0.3957 -0.2571 -2.4031
C 1.8961 -0.2418 -2.2019
O 2.3062 1.1111 -2.0830
C -0.1054 -1.6849 -2.5851
C -1.6114 -1.7204 -2.7040
F -1.9543 -1.1066 -3.9270
N -2.2545 -1.0612 -1.6189
H -2.4838 -0.9793 1.2529
H 2.0523 -1.8333 3.7729
H 3.7937 -0.2300 4.5391
H 1.7560 3.0586 3.1329
H -0.8153 2.2481 1.7964
H -2.1350 0.9977 -2.1924
H -0.0326 -0.1863 -0.3139
H 0.0013 1.4105 -1.0821
H 0.1681 0.3204 -3.3026
H 2.3853 -0.7250 -3.0530
H 2.1471 -0.8053 -1.2960
H 3.2479 1.1334 -1.9086
H 0.3205 -2.1388 -3.4792
H 0.1802 -2.2940 -1.7243
H -1.9965 -2.7355 -2.7680
H -3.2609 -1.0957 -1.7259

O=S(=O)(Nc1nc2ccncc2[nH]1)[C@H]1C[C@@H](CO)C[C@@H](F)N1, C12H16FN5O3S

Rotational constants (GHz): 0.459, 0.213, 0.185

38
O=S(=O)(Nc1nc2ccncc2[nH]1)[C@H]1C[C@@H](CO)C[C@@H](F)N1
O 0.9232 -2.5836 -3.1021
S 0.4739 -1.3730 -2.5022
O -0.2369 -0.3810 -3.2534
N -0.5130 -1.8173 -1.2646
C -1.3659 -0.9639 -0.5776
N -1.6707 -1.1510 0.6799
C -2.5383 -0.1110 0.9629
C -3.1809 0.2471 2.1426
C -3.9620 1.3934 2.0983
N -4.1405 2.1686 1.0116
C -3.5305 1.8242 -0.1213
C -2.7298 0.6937 -0.1696
N -1.9673 0.1052 -1.1625
C 1.9487 -0.5666 -1.8064
C 1.5969 0.6839 -0.9855
C 2.1643 0.6224 0.4319
C 1.5706 1.7354 1.2776
O 0.1620 1.5603 1.2982
C 1.8759 -0.7459 1.0389
C 2.5071 -1.8639 0.2233
F 1.6141 -2.9784 0.2425
N 2.8091 -1.4665 -1.0970
H -0.1359 -2.5638 -0.6902
H -3.0757 -0.3303 3.0489
H -4.4832 1.7213 2.9878
H -3.6873 2.4604 -0.9831
H -1.8197 0.3870 -2.1176
H 2.4534 -0.2875 -2.7333
H 0.5179 0.8069 -0.9154
H 1.9756 1.5638 -1.5039
H 3.2451 0.7793 0.3965
H 1.8351 2.7062 0.8468
H 1.9838 1.6837 2.2892
H -0.2363 2.2279 1.8585
H 0.7981 -0.9062 1.0807
H 2.2421 -0.8002 2.0635
H 3.4103 -2.2653 0.6763
H 3.1669 -2.2154 -1.6700

NS(=O)(=O)c1ccc(OCc2ccsc2)cc1, C11H11NO3S2

Rotational constants (GHz): 0.826, 0.173, 0.158

28
NS(=O)(=O)c1ccc(OCc2ccsc2)cc1
N -3.4854 -2.6871 -0.0719
S -3.0905 -2.1131 1.4213
O -2.9218 -3.2553 2.2623
O -4.0111 -1.0668 1.7341
C -1.5135 -1.3815 1.1916
C -0.3687 -2.1747 1.2676
C 0.8713 -1.5987 1.0759
C 0.9767 -0.2293 0.8115
O 2.2444 0.2293 0.6541
C 2.4342 1.6156 0.3972
C 2.0045 2.0155 -0.9827
C 2.2058 1.2072 -2.1383
C 1.7531 1.8071 -3.2776
S 1.0893 3.3513 -2.9611
C 1.4043 3.2058 -1.2872
C -0.1673 0.5626 0.7432
C -1.4151 -0.0228 0.9374
H -3.6298 -3.6858 -0.0442
H -4.2721 -2.1882 -0.4601
H -0.4588 -3.2275 1.4921
H 1.7768 -2.1844 1.1380
H 1.9240 2.2176 1.1528
H 3.5060 1.7582 0.5184
H 2.6545 0.2261 -2.1112
H 1.7745 1.4230 -4.2830
H 1.1318 3.9993 -0.6104
H -0.1058 1.6175 0.5301
H -2.3113 0.5792 0.8999

CC(C)(C)[C@H]1CN1C(=O)O, C7H13NO2

Rotational constants (GHz): 2.514, 0.846, 0.748

23
CC(C)(C)[C@H]1CN1C(=O)O
C -0.1459 1.3320 1.3186
C 0.2861 -0.0762 0.9124
C 1.6718 -0.3831 1.4762
C -0.7250 -1.0917 1.4334
C 0.3837 -0.1081 -0.5984
C 0.0811 -1.2914 -1.4547
N -0.8505 -0.1795 -1.3741
C -1.0124 0.6249 -2.4878
O -1.0841 0.2483 -3.6293
O -1.1442 1.9166 -2.1202
H 0.5557 2.0786 0.9432
H -1.1311 1.5612 0.9131
H -0.1868 1.4193 2.4047
H 2.0101 -1.3717 1.1630
H 1.6505 -0.3607 2.5659
H 2.4045 0.3515 1.1390
H -0.8523 -0.9634 2.5083
H -0.3904 -2.1146 1.2604
H -1.6938 -0.9559 0.9541
H 1.1330 0.5673 -1.0026
H 0.6228 -1.3994 -2.3845
H -0.2727 -2.2066 -1.0047
H -1.3099 2.4025 -2.9358

CN(C)c1cc2ccc(C(C)(C)C)cc2o1, C14H19NO

Rotational constants (GHz): 1.474, 0.250, 0.226

35
CN(C)c1cc2ccc(C(C)(C)C)cc2o1
C -3.7774 2.6423 -2.3786
N -3.5387 1.4601 -1.5770
C -4.2087 0.2674 -2.0753
C -2.2265 1.3040 -1.2021
C -1.1346 2.1087 -1.3235
C -0.0699 1.4202 -0.6393
C 1.2809 1.6560 -0.3773
C 1.9980 0.6995 0.3266
C 1.4234 -0.5012 0.7861
C 2.2864 -1.4946 1.5587
C 1.5081 -2.7489 1.9480
C 3.4787 -1.9211 0.6951
C 2.8025 -0.8320 2.8410
C 0.0743 -0.7406 0.5227
C -0.6218 0.2292 -0.1740
O -1.9488 0.1541 -0.5157
H -4.8480 2.7433 -2.5383
H -3.4215 3.5225 -1.8478
H -3.2772 2.5912 -3.3538
H -3.8483 -0.0176 -3.0708
H -4.0453 -0.5583 -1.3916
H -5.2755 0.4705 -2.1329
H -1.0906 3.0542 -1.8320
H 1.7645 2.5624 -0.7144
H 3.0433 0.8900 0.5287
H 1.1394 -3.2795 1.0697
H 2.1639 -3.4251 2.4969
H 0.6603 -2.5118 2.5912
H 4.0959 -2.6398 1.2369
H 3.1367 -2.3881 -0.2288
H 4.1059 -1.0709 0.4306
H 3.4269 -1.5306 3.4006
H 1.9713 -0.5271 3.4771
H 3.3991 0.0520 2.6194
H -0.4268 -1.6405 0.8442